Bond dissociation enthalpy by substituent (calculated, gas phase, 298.15 K, ±0.02 eV)

substituent	molecule	product	bond dissociation enthalpy (eV)
acetamido	C#CCC(C)CNC(C)=O	C#C[CH]C(C)CNC(C)=O + [H]	3.857
aminomethyl	C#CCC(C)CCN	C#C[CH]C(C)CCN + [H]	3.870
vinyl	C#CCC(C)CC=C	C#C[CH]C(C)CC=C + [H]	3.893
nitro	C#CCC(C)C[N+](=O)[O-]	C#C[CH]C(C)C[N+](=O)[O-] + [H]	3.894
ethynyl	C#CCC(C)CC#C	C#C[CH]C(C)CC#C + [H]	3.905